Calculated positions (Å) and forces (kJ/mol/Å, ±0.9), distorted molecules. Atoms in the order of the SMILES, hydrogens last

**O=C[C@@H]1CC[C@@H](C2CCC2)C1**

Energy above the relaxed shape: 15.1 kJ/mol

27
positions, forces
O -0.276 0.070 3.482 1.4 -0.1 -0.1
C -1.218 0.655 3.005 -4.6 -0.5 0.8
C -1.223 1.362 1.674 -4.9 6.1 -1.2
C -2.329 0.732 0.773 -158.1 154.2 -55.2
C -1.584 0.195 -0.457 -3.8 9.2 -4.4
C -0.151 -0.031 0.025 -1.1 0.8 4.1
C 0.855 -0.207 -1.083 0.7 1.1 -2.8
C 2.313 -0.584 -0.730 -0.2 -0.2 -0.6
C 2.342 -1.463 -2.000 -1.2 0.6 1.7
C 0.798 -1.480 -1.959 -0.5 -1.4 -0.9
C 0.088 1.193 0.908 0.9 0.3 -2.4
H -2.186 0.681 3.543 1.7 0.3 -0.8
H -1.452 2.410 1.886 0.6 -2.1 0.3
H -3.177 1.524 0.483 177.1 -169.6 62.0
H -2.827 -0.083 1.303 -7.3 6.5 -2.7
H -1.569 0.953 -1.246 0.3 -2.8 1.5
H -2.045 -0.702 -0.869 -1.6 -1.0 -0.4
H -0.128 -0.923 0.663 0.4 0.0 -0.2
H 0.852 0.681 -1.725 -0.8 -1.4 1.1
H 3.045 0.215 -0.637 0.2 0.4 0.2
H 2.336 -1.197 0.171 0.2 0.1 1.0
H 2.703 -0.900 -2.859 0.7 -0.2 -0.3
H 2.866 -2.415 -1.951 0.0 -0.3 -0.1
H 0.431 -2.324 -1.372 0.6 0.6 -0.5
H 0.254 -1.437 -2.900 -0.1 0.3 -0.1
H 0.939 1.081 1.577 -0.9 -0.5 -0.2
H 0.260 2.064 0.270 0.2 -0.2 0.2

Bond to hydrogen, length, relaxed length, force on H away from its neighbour:
C2–H12 1.108 1.108 -1.9
C3–H13 1.093 1.093 -2.1
C4–H14 1.196 1.087 -252.9
C4–H15 1.092 1.092 -2.8
C5–H16 1.094 1.094 -3.0
C5–H17 1.089 1.089 1.7
C6–H18 1.097 1.097 -0.1
C7–H19 1.096 1.096 -1.8
C8–H20 1.088 1.088 0.4
C8–H21 1.090 1.090 0.8
C9–H22 1.089 1.089 0.4
C9–H23 1.088 1.088 0.3
C10–H24 1.092 1.092 -0.9
C10–H25 1.088 1.088 0.1
C11–H26 1.088 1.088 -0.8
C11–H27 1.093 1.093 -0.2

**CS[C@@H]1C[C@@H]1/C=C/S(C)(=O)=O**

Energy above the relaxed shape: 48.7 kJ/mol

23
positions, forces
C -2.404 0.729 1.952 58.5 -209.8 -25.8
S -3.019 0.291 0.319 35.5 91.3 -54.5
C -2.030 1.471 -0.652 -151.3 -2.7 65.0
C -1.605 1.014 -1.997 -28.5 -77.3 -62.8
C -0.589 1.149 -0.924 167.7 376.8 -26.8
C 0.116 0.056 -0.354 -25.0 -219.4 104.9
C 1.384 0.017 0.055 14.9 -26.8 -64.4
S 2.107 -1.406 0.821 -469.7 -59.9 -58.9
C 3.152 -2.076 -0.364 -67.5 -62.4 -65.6
O 0.996 -2.333 1.064 161.3 75.8 -37.3
O 2.838 -0.901 1.898 179.5 55.7 190.0
H -1.335 0.452 2.011 -48.4 37.9 10.2
H -2.957 0.074 2.622 6.7 4.6 14.6
H -2.599 1.723 2.211 -13.9 143.4 22.9
H -2.346 2.542 -0.567 52.3 -109.2 9.3
H -1.815 -0.018 -2.267 -20.8 26.6 -4.1
H -1.607 1.728 -2.802 7.5 -0.6 -9.7
H 0.033 2.105 -0.995 -76.1 -132.7 3.8
H -0.493 -0.840 -0.158 30.7 21.1 -11.7
H 2.055 0.832 -0.107 39.1 44.8 7.6
H 3.600 -2.935 0.086 47.3 -45.2 27.0
H 3.848 -1.325 -0.621 88.3 56.3 -37.3
H 2.544 -2.392 -1.212 12.1 11.7 3.8

Bond to hydrogen, length, relaxed length, force on H away from its neighbour:
C1–H12 1.106 1.088 -55.7
C1–H13 1.088 1.087 2.8
C1–H14 1.046 1.089 144.6
C3–H15 1.120 1.083 -118.5
C4–H16 1.087 1.080 -20.2
C4–H17 1.076 1.079 6.8
C5–H18 1.143 1.082 -152.7
C6–H19 1.101 1.084 -36.2
C7–H20 1.068 1.081 57.6
C9–H21 1.068 1.089 67.6
C9–H22 1.056 1.087 107.3
C9–H23 1.090 1.085 -13.1

**C/N=C(\Cl)COC(F)(F)F**

Energy above the relaxed shape: 544.5 kJ/mol

15
positions, forces
C -1.031 -2.200 -0.842 -1603.9 -74.2 991.8
N -1.045 -1.177 0.144 117.2 87.1 -25.6
C -0.681 -0.062 -0.303 45.4 -250.7 -287.8
Cl -0.295 0.144 -2.009 9.4 28.4 -13.1
C -0.498 1.059 0.455 -252.6 935.6 227.2
O 0.695 2.039 0.161 -215.0 -598.7 -50.6
C 1.751 1.317 0.693 -29.4 671.5 20.3
F 2.682 2.368 0.262 86.6 -364.1 74.5
F 1.956 0.022 0.482 30.4 211.6 -21.8
F 1.573 1.591 1.992 157.7 -183.9 85.7
H -0.361 -2.499 -1.320 1029.4 -365.3 -696.8
H -1.528 -3.162 -0.054 216.0 171.7 -222.2
H -2.086 -2.211 -1.318 193.8 56.1 -32.5
H -1.282 2.052 0.176 128.9 -326.7 52.8
H -0.708 0.909 1.548 86.0 1.4 -101.6

Bond to hydrogen, length, relaxed length, force on H away from its neighbour:
C1–H11 0.876 1.089 1292.7
C1–H12 1.339 1.085 -334.3
C1–H13 1.157 1.090 -163.8
C5–H14 1.296 1.086 -339.8
C5–H15 1.123 1.088 -115.1

**Br[C@@H]1[C@@H]2[C@@H](c3ccccc3)[C@H]12**

Energy above the relaxed shape: 327.0 kJ/mol

20
positions, forces
Br 0.787 -4.296 1.032 -20.3 22.9 -89.8
C -0.009 -3.303 -0.523 240.8 512.9 365.0
C 0.498 -1.858 -0.954 -25.4 -375.5 194.5
C 0.123 -1.230 0.406 768.4 325.0 187.6
C 0.156 0.254 0.283 -191.1 -34.1 165.3
C -0.876 0.909 0.866 -235.1 -20.6 135.0
C -1.081 2.266 0.844 -93.9 375.0 6.3
C -0.144 3.049 0.211 309.7 161.9 -112.9
C 1.191 2.383 -0.318 -761.6 285.4 306.5
C 1.124 1.066 -0.223 475.0 -251.0 -309.1
C -0.742 -2.059 -0.164 -741.0 -236.1 -405.2
H -0.499 -3.885 -1.141 -173.7 -295.3 -296.0
H 0.720 -1.578 -1.941 -3.2 78.5 -71.3
H 0.792 -1.616 1.229 -84.2 40.8 -56.9
H -1.656 0.404 1.406 -7.7 -78.7 -2.6
H -2.000 2.909 1.279 188.6 -220.2 -82.7
H -0.299 4.224 0.104 42.4 -265.3 23.5
H 1.715 2.980 -0.944 219.2 120.3 -138.3
H 2.009 0.652 -0.801 -102.9 -45.0 92.0
H -1.807 -1.733 -0.533 196.1 -101.0 88.7

Bond to hydrogen, length, relaxed length, force on H away from its neighbour:
C2–H12 0.980 1.079 448.8
C3–H13 1.050 1.075 87.3
C4–H14 1.129 1.088 -105.4
C6–H15 1.075 1.082 41.3
C7–H16 1.203 1.080 -291.7
C8–H17 1.190 1.081 -269.6
C9–H18 1.011 1.081 270.2
C10–H19 1.135 1.083 -110.7
C11–H20 1.173 1.076 -234.0